Relaxed molecules, calculated positions (Å). Atoms in no particular order

atom x y z
H1 -0.542 2.851 -1.143
H2 -1.501 0.109 -1.423
N3 0.743 -1.473 -0.823
H4 1.493 -2.134 -0.702
H5 0.990 1.974 0.503
H6 0.536 -0.511 3.618
O7 1.272 0.023 -2.565
H8 -1.198 -1.829 -0.004
C9 0.276 -0.691 2.604
C10 -0.373 -1.120 0.056
Si11 -0.359 1.852 -0.076
H12 -1.377 2.055 0.971
C13 0.634 -0.366 -1.627
C14 -0.014 -0.890 1.451
C15 -0.581 0.148 -0.839

Bonds of each atom but hydrogen, with their lengths:
N3: H4 1.007, C10 1.464, C13 1.372
O7: C13 1.199
C9: H6 1.062, C14 1.205
C10: N3 1.464, H8 1.089, C14 1.459, C15 1.566
Si11: H1 1.473, H5 1.473, H12 1.474, C15 1.880
C13: N3 1.372, O7 1.199, C15 1.537
C14: C9 1.205, C10 1.459
C15: H2 1.090, C10 1.566, Si11 1.880, C13 1.537

Double bond: O7=C13
Triple bond: C9#C14

SMILES: C#C[C@@H]1NC(=O)[C@@H]1[SiH3]

Atoms in the order of the SMILES: C9, C14, C10, N3, C13, O7, C15, Si11


atom x y z
C1 0.469 -0.168 -2.310
H2 -1.031 -1.804 -0.434
H3 0.255 0.598 -3.049
H4 -0.697 1.114 2.812
H5 -0.120 1.326 0.194
O6 -0.587 -0.082 -1.355
H7 0.477 -1.149 -2.783
N8 0.074 1.439 2.234
H9 0.910 1.109 2.703
H10 1.430 0.019 -1.835
S11 -0.507 -1.560 2.228
C12 -0.302 -0.548 0.935
N13 -0.361 -1.050 -0.354
N14 -0.012 0.757 1.016

Bonds of each atom but hydrogen, with their lengths:
C1: H3 1.086, O6 1.426, H7 1.089, H10 1.088
O6: C1 1.426, N13 1.411
N8: H4 1.017, H9 1.014, N14 1.399
S11: C12 1.655
C12: S11 1.655, N13 1.385, N14 1.339
N13: H2 1.012, O6 1.411, C12 1.385
N14: H5 1.006, N8 1.399, C12 1.339

Double bond: S11=C12

SMILES: CONC(=S)NN

Atoms in the order of the SMILES: C1, O6, N13, C12, S11, N14, N8


atom x y z
H1 2.275 -1.102 -1.590
H2 -0.617 -1.804 -3.818
H3 1.797 -1.913 -4.509
H4 -0.416 2.252 -2.880
C5 -0.059 -0.174 5.210
C6 -1.275 -0.123 4.387
H7 -2.225 -0.174 4.910
H8 -0.142 -2.172 -2.148
H9 2.915 -0.241 -3.003
C10 0.165 -1.680 -3.071
O11 -0.504 -1.317 4.480
C12 -1.021 2.557 -0.841
C13 1.615 -2.055 -3.444
H14 0.838 0.291 4.821
C15 -1.083 2.023 0.434
H16 1.979 -3.035 -3.148
C17 -0.461 1.826 -1.887
H18 -0.139 -0.257 6.287
C19 -0.020 0.026 -0.372
C20 -1.295 0.562 3.078
C21 0.659 -0.239 -2.782
H22 -1.505 2.609 1.239
H23 -0.079 -0.818 2.121
C24 2.084 -0.832 -2.628
C25 0.050 0.550 -1.665
C26 -0.585 0.738 0.685
C27 -0.629 0.110 2.010
H28 0.613 0.345 -3.703
H29 -1.898 1.463 3.027
H30 0.371 -0.966 -0.175
H31 -1.407 3.550 -1.027

Bonds of each atom but hydrogen, with their lengths:
C5: C6 1.469, O11 1.427, H14 1.083, H18 1.083
C6: C5 1.469, H7 1.086, O11 1.424, C20 1.478
C10: H2 1.089, H8 1.090, C13 1.543, C21 1.550
O11: C5 1.427, C6 1.424
C12: C15 1.384, C17 1.394, H31 1.081
C13: H3 1.090, C10 1.543, H16 1.087, C24 1.543
C15: C12 1.384, H22 1.081, C26 1.401
C17: H4 1.081, C12 1.394, C25 1.392
C19: C25 1.397, C26 1.394, H30 1.084
C20: C6 1.478, C27 1.337, H29 1.085
C21: C10 1.550, C24 1.551, C25 1.497, H28 1.092
C24: H1 1.089, H9 1.086, C13 1.543, C21 1.551
C25: C17 1.392, C19 1.397, C21 1.497
C26: C15 1.401, C19 1.394, C27 1.467
C27: C20 1.337, H23 1.084, C26 1.467

Double bond: C20=C27
Aromatic bonds: C12:C15, C12:C17, C15:C26, C17:C25, C19:C25, C19:C26

SMILES: C(=C\[C@@H]1CO1)/c1cccc(C2CCC2)c1

Atoms in the order of the SMILES: C27, C20, C6, C5, O11, C26, C15, C12, C17, C25, C21, C10, C13, C24, C19


atom x y z
C1 1.275 -1.514 -0.849
H2 0.879 -0.661 2.462
C3 -1.070 0.581 -0.829
H4 -1.113 3.322 -0.916
H5 0.996 1.098 -0.732
H6 1.288 -1.022 -1.811
H7 1.079 -2.790 1.375
H8 -2.061 0.991 -0.999
C9 -0.186 2.897 -0.530
H10 -1.935 -1.177 -0.139
H11 -0.673 -2.843 1.306
H12 -0.736 -0.741 2.412
H13 2.143 -2.098 -0.572
C14 -0.999 -0.670 -0.355
H15 0.190 1.602 -2.201
C16 0.215 -1.440 -0.035
H17 0.624 3.581 -0.774
H18 -0.271 2.847 0.555
N19 0.101 -1.309 2.463
C20 0.187 -2.171 1.285
C21 0.066 1.512 -1.119

Bonds of each atom but hydrogen, with their lengths:
C1: H6 1.081, H13 1.082, C16 1.339
C3: H8 1.086, C14 1.340, C21 1.497
C9: H4 1.090, H17 1.088, H18 1.089, C21 1.526
C14: C3 1.340, H10 1.086, C16 1.473
C16: C1 1.339, C14 1.473, C20 1.509
N19: H2 1.013, H12 1.013, C20 1.462
C20: H7 1.089, H11 1.092, C16 1.509, N19 1.462
C21: C3 1.497, H5 1.089, C9 1.526, H15 1.093

Double bonds: C1=C16, C3=C14

SMILES: C=C(/C=C\CC)CN

Atoms in the order of the SMILES: C1, C16, C14, C3, C21, C9, C20, N19


atom x y z
C1 -2.338 0.476 1.807
C2 -1.559 -0.903 -0.009
H3 -3.148 0.945 2.346
H4 0.235 1.199 -1.340
C5 -2.604 -0.300 0.682
C6 0.018 0.040 1.540
C7 1.167 0.776 -1.733
C8 -0.239 -0.739 0.413
H9 2.356 2.481 -1.008
H10 0.702 -2.437 -0.522
S11 1.209 -1.585 -3.084
H12 -3.622 -0.437 0.346
H13 1.820 -1.262 0.184
C14 0.885 -1.376 -0.367
H15 1.040 0.171 1.872
C16 2.281 1.383 -0.913
O17 3.046 0.776 -0.206
H18 -0.815 1.240 3.111
H19 -1.767 -1.507 -0.883
H20 1.273 1.136 -2.757
C21 -1.027 0.644 2.235
C22 1.088 -0.725 -1.713

Bonds of each atom but hydrogen, with their lengths:
C1: H3 1.080, C5 1.392, C21 1.389
C2: C5 1.390, C8 1.395, H19 1.083
C5: C1 1.392, C2 1.390, H12 1.081
C6: C8 1.394, H15 1.083, C21 1.393
C7: H4 1.096, C16 1.511, H20 1.091, C22 1.503
C8: C2 1.395, C6 1.394, C14 1.509
S11: C22 1.623
C14: C8 1.509, H10 1.088, H13 1.091, C22 1.509
C16: C7 1.511, H9 1.105, O17 1.206
O17: C16 1.206
C21: C1 1.389, C6 1.393, H18 1.081
C22: C7 1.503, S11 1.623, C14 1.509

Double bonds: S11=C22, C16=O17
Aromatic bonds: C1:C5, C1:C21, C2:C5, C2:C8, C6:C8, C6:C21

SMILES: O=CCC(=S)Cc1ccccc1

Atoms in the order of the SMILES: O17, C16, C7, C22, S11, C14, C8, C2, C5, C1, C21, C6


atom x y z
H1 -1.330 2.572 1.507
S2 -3.138 1.399 0.532
O3 2.026 -1.438 1.316
H4 -1.532 2.956 -0.232
H5 2.465 -3.433 0.930
H6 -1.154 -0.685 -1.744
H7 -2.839 -0.788 -0.032
O8 -0.143 0.891 -0.846
H9 -1.877 0.940 -1.930
C10 -2.039 2.773 0.709
C11 0.274 0.262 0.373
H12 0.789 1.015 0.970
C13 2.660 -0.169 -2.218
C14 2.917 -2.563 1.402
H15 3.694 -0.009 -2.507
H16 -0.928 -1.360 1.216
H17 2.055 0.693 -2.488
O18 2.656 -0.326 -0.789
H19 -2.680 3.609 0.978
C20 -1.361 0.267 -1.250
C21 -2.110 0.018 0.050
H22 3.076 -2.747 2.458
O23 0.827 -2.116 -0.884
H24 -1.181 0.180 2.023
C25 -0.995 -0.286 1.058
H26 3.861 -2.322 0.919
H27 2.269 -1.065 -2.691
O28 -4.018 1.678 -0.566
P29 1.436 -1.046 -0.090
O30 -3.677 1.097 1.826

Bonds of each atom but hydrogen, with their lengths:
S2: C10 1.768, C21 1.788, O28 1.435, O30 1.434
O3: C14 1.438, P29 1.574
O8: C11 1.434, C20 1.427
C10: H1 1.086, S2 1.768, H4 1.084, H19 1.087
C11: O8 1.434, H12 1.090, C25 1.543, P29 1.810
C13: H15 1.085, H17 1.087, O18 1.438, H27 1.086
C14: O3 1.438, H5 1.088, H22 1.084, H26 1.087
O18: C13 1.438, P29 1.580
C20: H6 1.092, O8 1.427, H9 1.087, C21 1.521
C21: S2 1.788, H7 1.090, C20 1.521, C25 1.534
O23: P29 1.465
C25: C11 1.543, H16 1.088, C21 1.534, H24 1.088
O28: S2 1.435
P29: O3 1.574, C11 1.810, O18 1.580, O23 1.465
O30: S2 1.434

Double bonds: S2=O28, S2=O30, O23=P29

SMILES: COP(=O)(OC)[C@@H]1C[C@@H](S(C)(=O)=O)CO1

Atoms in the order of the SMILES: C13, O18, P29, O23, O3, C14, C11, C25, C21, S2, C10, O30, O28, C20, O8